# Calculated bond dissociation enthalpies of O=C(O)CC(=O)C(=O)O (gas phase, 298.15 K, some bonds left out, from a machine-learned potential, ±0.02 eV)

| bond | radicals formed | bond dissociation enthalpy (eV) |
| --- | --- | --- |
| O-H | [O]C(=O)CC(=O)C(=O)O + [H] | 4.857 |
| C-O | O=[C]CC(=O)C(=O)O + [OH] | 4.752 |
| C-O | O=[C]C(=O)CC(=O)O + [OH] | 4.602 |
| C-H | O=C(O)[CH]C(=O)C(=O)O + [H] | 4.097 |
| C-C | O=[C]O + [CH2]C(=O)C(=O)O | 3.581 |
| C-C | O=[C]CC(=O)O + O=[C]O | 3.529 |
| C-C | [CH2]C(=O)O + O=[C]C(=O)O | 3.526 |